Computed effects of one substituent (gas phase, 298.15 K, ±0.02 eV)

Addition of acetylene to the azide with C#C:

substituent	molecule	product	reaction enthalpy (eV)
methylthio	CSCCN=[N+]=[N-]	CSCCn1ccnn1	-2.928
cyclobutyl	[N-]=[N+]=NCCC1CCC1	c1cn(CCC2CCC2)nn1	-2.902
benzyl	[N-]=[N+]=NCCCc1ccccc1	c1ccc(CCCn2ccnn2)cc1	-2.899
methoxy	COCCN=[N+]=[N-]	COCCn1ccnn1	-2.884
cyano	N#CCCN=[N+]=[N-]	N#CCCn1ccnn1	-2.874

Bond dissociation enthalpy:

substituent	molecule	product	bond dissociation enthalpy (eV)
nitro	CC(=O)OCC(N)C[N+](=O)[O-]	CC(=O)OC[C](N)C[N+](=O)[O-] + [H]	3.722
chloro	CC(=O)OCC(N)CCl	CC(=O)OC[C](N)CCl + [H]	3.748
cyclopropyl	CC(=O)OCC(N)CC1CC1	CC(=O)OC[C](N)CC1CC1 + [H]	3.857
cyano	CC(=O)OCC(N)CC#N	CC(=O)OC[C](N)CC#N + [H]	3.912
aminomethyl	CC(=O)OCC(N)CCN	CC(=O)OC[C](N)CCN + [H]	3.928

Deprotonation enthalpy:

substituent	molecule	product	deprotonation enthalpy (eV)
ethynyl	C#Cc1cccc(NCC(C)C)c1	C#Cc1cccc([N-]CC(C)C)c1	15.517
hydroxy	CC(C)CNc1cccc(O)c1	CC(C)C[N-]c1cccc(O)c1	15.630
methoxy	COc1cccc(NCC(C)C)c1	COc1cccc([N-]CC(C)C)c1	15.680
H	CC(C)CNc1ccccc1	CC(C)C[N-]c1ccccc1	15.719
methyl	Cc1cccc(NCC(C)C)c1	Cc1cccc([N-]CC(C)C)c1	15.725